Computed conformers (gas phase, atoms numbered as in the SMILES, hydrogens last, ±0.1 kcal/mol)

COC(=O)[C@@H]1[C@@H](/C=N\O)[C@H]1NC(=O)c1nccc2ncc(C)cc12:

{"conformer": "1", "shape": "C1-O2-C3-O4 0°; O2-C3-C5-C6 -143°; C5-C6-C7-N8 -121°; C7-N8-O9-H31 -178°; C6-C10-N11-C12 -78°", "delta_e_kcal_per_mol": 0.00}
{"conformer": "2", "shape": "C1-O2-C3-O4 1°; O2-C3-C5-C6 -156°; C5-C6-C7-N8 21°; C7-N8-O9-H31 178°; C6-C10-N11-C12 -137°; hydrogen bond N11-H···O9 2.09 Å", "delta_e_kcal_per_mol": 0.81}
{"conformer": "3", "shape": "C1-O2-C3-O4 1°; O2-C3-C5-C6 -155°; C5-C6-C7-N8 23°; C7-N8-O9-H31 178°; C6-C10-N11-C12 -143°; hydrogen bond N11-H···O9 2.07 Å", "delta_e_kcal_per_mol": 0.83}
{"conformer": "4", "shape": "C1-O2-C3-O4 1°; O2-C3-C5-C6 37°; C5-C6-C7-N8 -126°; C7-N8-O9-H31 -179°; C6-C10-N11-C12 -82°", "delta_e_kcal_per_mol": 0.87}
{"conformer": "5", "shape": "C1-O2-C3-O4 -1°; O2-C3-C5-C6 32°; C5-C6-C7-N8 21°; C7-N8-O9-H31 179°; C6-C10-N11-C12 -134°; hydrogen bond N11-H···O9 2.09 Å", "delta_e_kcal_per_mol": 2.02}

COC(=O)[C@@H]1[C@H](/C=N/O)[C@@H]1NC(=O)c1nccc2ncc(C)cc12:

{"conformer": "1", "shape": "C1-O2-C3-O4 0°; O2-C3-C5-C6 -137°; C5-C6-C7-N8 140°; C7-N8-O9-H31 -179°; C6-C10-N11-C12 119°; hydrogen bond N11-H···O4 2.11 Å", "delta_e_kcal_per_mol": 0.00}
{"conformer": "2", "shape": "C1-O2-C3-O4 0°; O2-C3-C5-C6 -138°; C5-C6-C7-N8 140°; C7-N8-O9-H31 -179°; C6-C10-N11-C12 119°; hydrogen bond N11-H···O4 2.11 Å", "delta_e_kcal_per_mol": 0.00}
{"conformer": "3", "shape": "C1-O2-C3-O4 4°; O2-C3-C5-C6 -155°; C5-C6-C7-N8 147°; C7-N8-O9-H31 180°; C6-C10-N11-C12 -132°", "delta_e_kcal_per_mol": 0.35}
{"conformer": "4", "shape": "C1-O2-C3-O4 4°; O2-C3-C5-C6 -156°; C5-C6-C7-N8 146°; C7-N8-O9-H31 179°; C6-C10-N11-C12 -132°", "delta_e_kcal_per_mol": 0.35}
{"conformer": "5", "shape": "C1-O2-C3-O4 1°; O2-C3-C5-C6 45°; C5-C6-C7-N8 136°; C7-N8-O9-H31 -179°; C6-C10-N11-C12 116°", "delta_e_kcal_per_mol": 2.25}

CN(C)[C@@](C)(CC(=O)O)c1nnn[nH]1:

{"conformer": "1", "shape": "C1-N2-C4-C5 73°; N2-C4-C6-C7 38°; C4-C6-C7-O8 68°; C6-C7-O9-H26 180°; N2-C4-C10-N11 108°; hydrogen bond N14-H···O8 1.88 Å", "delta_e_kcal_per_mol": 0.00}
{"conformer": "2", "shape": "C1-N2-C4-C5 -49°; N2-C4-C6-C7 -159°; C4-C6-C7-O8 107°; C6-C7-O9-H26 6°; N2-C4-C10-N11 -146°; hydrogen bond O9-H···N11 1.84 Å", "delta_e_kcal_per_mol": 0.37}
{"conformer": "3", "shape": "C1-N2-C4-C5 -47°; N2-C4-C6-C7 -63°; C4-C6-C7-O8 -64°; C6-C7-O9-H26 178°; N2-C4-C10-N11 -151°", "delta_e_kcal_per_mol": 2.29}
{"conformer": "4", "shape": "C1-N2-C4-C5 45°; N2-C4-C6-C7 -160°; C4-C6-C7-O8 -71°; C6-C7-O9-H26 180°; N2-C4-C10-N11 33°; hydrogen bond N14-H···O8 1.90 Å", "delta_e_kcal_per_mol": 2.35}
{"conformer": "5", "shape": "C1-N2-C4-C5 167°; N2-C4-C6-C7 -61°; C4-C6-C7-O8 -142°; C6-C7-O9-H26 -6°; N2-C4-C10-N11 67°; hydrogen bond O9-H···N2 1.74 Å", "delta_e_kcal_per_mol": 2.43}